## Calculated reaction thermochemistry (gas phase, 298.15 K, machine-learned potential, ±0.03 eV)

| reaction | heat of reaction (eV) | Gibbs energy of reaction (eV) |
| --- | --- | --- |
| NC(=O)C(N)C(=O)NCBr + C (methane) -> CC(N)C(N)=O + O=CNCBr | 0.621 | 0.478 |
| NC(=O)C(N)C(=O)NCBr + ClCl (chlorine) -> NC(=O)C(N)(Cl)C(=O)NCBr + Cl (hydrogen chloride) | -1.177 | -1.135 |
| NC(=O)C(N)C(=O)NCBr + O (water) -> NC(=O)C(N)C(=O)O + NCBr | 0.185 | 0.133 |
| NC(=O)C(N)C(=O)NCBr + Cl (hydrogen chloride) -> NC(=O)C(N)C(=O)NCCl + Br (hydrogen bromide) | 0.098 | 0.097 |